A relaxed molecule, computed positions (Å). Atoms in the order of the SMILES, hydrogens last

{"atoms": ["O", "C", "C", "C", "C", "N", "Br", "H", "H", "H", "H"],
 "positions": [[-1.38, -1.92, -2.25], [-0.9, -0.92, -1.76], [-0.41, -0.86, -0.37], [0.12, 0.27, 0.12], [0.61, 0.34, 1.49], [1.16, 1.31, 2.13], [1.37, 2.93, 1.16], [-0.79, 0.01, -2.34], [-0.5, -1.76, 0.22], [0.2, 1.15, -0.5], [0.52, -0.56, 2.09]]}

Bonds of each atom but hydrogen, with their lengths:
O1: C2 1.21
C2: O1 1.21, C3 1.48, H8 1.10
C3: C2 1.48, C4 1.34, H9 1.08
C4: C3 1.34, C5 1.46, H10 1.08
C5: C4 1.46, N6 1.29, H11 1.09
N6: C5 1.29, Br7 1.90
Br7: N6 1.90

Double bonds: O1=C2, C3=C4, C5=N6

SMILES: O=C/C=C/C=N\Br